## Tautomers (calculated, isolated molecules, 298.15 K, ±1.7 kJ/mol)

tautomer A,tautomer B,ΔH (A to B) (kJ/mol),ΔG (A to B) (kJ/mol),B at equilibrium (%)
O=CCC(O)=CC(O)c1ccc([N+](=O)[O-])cc1,O=CCC(=O)CC(O)c1ccc([N+](=O)[O-])cc1,-41,-42,>99
O=CC=C(O)CC(O)c1ccc([N+](=O)[O-])cc1,O=CCC(=O)CC(O)c1ccc([N+](=O)[O-])cc1,9,3,21
O=[N+]([O-])c1ccc(C(O)C=C(O)C=CO)cc1,O=CCC(=O)CC(O)c1ccc([N+](=O)[O-])cc1,-62,-64,>99
O=C(C=CO)CC(O)c1ccc([N+](=O)[O-])cc1,O=CCC(=O)CC(O)c1ccc([N+](=O)[O-])cc1,14,8,4
CC(O)=CC(O)C=CO,CC(=O)CC(O)CC=O,-75,-78,>99
CC(=O)CC(O)C=CO,CC(=O)CC(O)CC=O,-26,-27,>99
C=C(O)CC(O)CC=O,CC(=O)CC(O)CC=O,-45,-49,>99
CC(O)=CC(O)CC=O,CC(=O)CC(O)CC=O,-53,-53,>99
CC(C)(C)C(O)C=CO,CC(C)(C)C(O)CC=O,-30,-33,>99